Geometry and vibrations (calculated, isolated molecules, Å, at the energy minimum)

C=Cc1ccoc1OCC, C8H10O2

20
C=Cc1ccoc1OCC C8H10O2
C 2.07 -1.02 2.36
C 0.94 -0.57 1.78
C 0.49 -0.94 0.45
C 1.10 -1.82 -0.52
C 0.31 -1.81 -1.61
O -0.77 -0.99 -1.41
C -0.63 -0.48 -0.16
O -1.60 0.31 0.30
C -1.98 1.38 -0.59
C -0.84 2.33 -0.84
H 2.34 -0.69 3.35
H 2.73 -1.71 1.86
H 0.30 0.12 2.31
H 2.01 -2.38 -0.41
H 0.36 -2.28 -2.57
H -2.36 0.95 -1.52
H -2.80 1.87 -0.07
H -0.02 1.83 -1.36
H -0.46 2.73 0.10
H -1.18 3.16 -1.46

Harmonic vibrations (cm^-1): 27, 71, 107, 151, 193, 224, 264, 307, 366, 466, 575, 590, 600, 661, 713, 726, 764, 822, 860, 887, 904, 911, 1020, 1038, 1044, 1072, 1110, 1123, 1176, 1199, 1271, 1300, 1323, 1333, 1398, 1422, 1446, 1481, 1494, 1505, 1524, 1571, 1646, 1708, 3047, 3073, 3122, 3130, 3146, 3153, 3170, 3246, 3260, 3296
Zero-point energy: 431 kJ/mol
Entropy at 298.15 K (vibrations below 60 cm^-1 counted as 60): 410.0 J/(mol K)
Rotational constants (GHz): 1.959, 1.073, 0.794

C=Cc1ccsc1N[C@H]1CC[C@H]2C[C@H]3NC[C@H]3C[C@H]2C1, C17H24N2S

44
C=Cc1ccsc1N[C@H]1CC[C@H]2C[C@H]3NC[C@H]3C[C@H]2C1 C17H24N2S
C 0.99 5.02 -1.79
C 1.58 3.91 -1.33
C 1.84 3.61 0.07
C 1.81 4.55 1.15
C 2.16 4.01 2.35
S 2.50 2.33 2.21
C 2.22 2.36 0.50
N 2.32 1.21 -0.29
C 1.05 0.60 -0.72
C 1.35 -0.53 -1.69
C 0.05 -1.12 -2.22
C -0.89 -1.63 -1.12
C -0.47 -2.96 -0.49
C -1.71 -3.51 0.21
N -1.53 -4.15 1.54
C -2.73 -3.45 2.05
C -2.60 -2.44 0.89
C -1.77 -1.21 1.23
C -1.10 -0.58 -0.01
C 0.22 0.07 0.43
H 0.63 5.79 -1.12
H 0.85 5.17 -2.85
H 1.91 3.15 -2.03
H 1.57 5.59 1.02
H 2.27 4.51 3.30
H 2.92 0.51 0.13
H 0.49 1.37 -1.25
H 1.97 -0.17 -2.51
H 1.93 -1.31 -1.17
H -0.47 -0.33 -2.78
H 0.25 -1.93 -2.92
H -1.86 -1.80 -1.59
H -0.11 -3.66 -1.26
H 0.32 -2.83 0.24
H -2.30 -4.12 -0.48
H -1.58 -5.16 1.54
H -3.65 -4.04 1.97
H -2.63 -3.06 3.06
H -3.52 -2.18 0.37
H -2.38 -0.47 1.75
H -0.99 -1.53 1.93
H -1.74 0.20 -0.41
H 0.00 0.87 1.14
H 0.82 -0.67 0.97

Harmonic vibrations (cm^-1): 16, 29, 56, 61, 105, 127, 133, 163, 181, 191, 207, 253, 292, 294, 321, 331, 356, 376, 409, 435, 451, 455, 488, 517, 538, 563, 578, 608, 644, 661, 674, 678, 696, 762, 773, 798, 812, 828, 849, 879, 883, 896, 913, 914, 925, 929, 944, 975, 991, 1010, 1013, 1023, 1032, 1034, 1045, 1066, 1077, 1090, 1098, 1112, 1125, 1128, 1145, 1157, 1161, 1183, 1208, 1216, 1218, 1246, 1253, 1269, 1275, 1286, 1294, 1298, 1319, 1326, 1330, 1343, 1351, 1368, 1370, 1376, 1384, 1389, 1393, 1402, 1404, 1416, 1421, 1457, 1481, 1489, 1491, 1494, 1498, 1502, 1510, 1521, 1590, 1678, 2991, 2996, 2997, 3009, 3013, 3020, 3021, 3029, 3037, 3038, 3064, 3067, 3072, 3079, 3083, 3086, 3093, 3150, 3160, 3215, 3242, 3254, 3532, 3534
Zero-point energy: 1011 kJ/mol
Entropy at 298.15 K (vibrations below 60 cm^-1 counted as 60): 567.5 J/(mol K)
Rotational constants (GHz): 0.606, 0.157, 0.142

C=Cc1ccsc1N[C@H]1CC[C@H]2C[C@H]3NC[C@H]3C[C@@H]2C1, C17H24N2S

44
C=Cc1ccsc1N[C@H]1CC[C@H]2C[C@H]3NC[C@H]3C[C@@H]2C1 C17H24N2S
C -0.83 0.87 3.50
C -0.91 -0.16 2.64
C -0.17 -1.41 2.75
C 0.64 -1.81 3.85
C 1.22 -3.03 3.68
S 0.79 -3.73 2.17
C -0.19 -2.36 1.75
N -0.87 -2.26 0.52
C -0.03 -2.39 -0.68
C -0.92 -2.24 -1.91
C -1.49 -0.83 -2.03
C -0.41 0.24 -2.03
C -1.04 1.63 -2.02
C -0.02 2.76 -2.06
N -0.46 3.88 -1.17
C 0.45 3.35 -0.11
C 1.21 2.52 -1.16
C 1.66 1.09 -0.89
C 0.51 0.09 -0.81
C 1.06 -1.33 -0.69
H -0.17 0.84 4.36
H -1.41 1.76 3.35
H -1.58 -0.09 1.79
H 0.79 -1.22 4.74
H 1.87 -3.56 4.35
H -1.64 -2.91 0.48
H 0.45 -3.38 -0.71
H -1.73 -2.98 -1.87
H -0.32 -2.48 -2.79
H -2.09 -0.75 -2.94
H -2.17 -0.64 -1.19
H 0.21 0.12 -2.93
H -1.74 1.74 -2.85
H -1.62 1.73 -1.10
H 0.20 3.06 -3.09
H -0.06 4.75 -1.52
H 1.01 4.10 0.45
H -0.12 2.74 0.60
H 2.05 3.11 -1.52
H 2.33 0.78 -1.69
H 2.25 1.05 0.04
H -0.09 0.30 0.08
H 1.71 -1.53 -1.54
H 1.67 -1.41 0.21

Harmonic vibrations (cm^-1): 19, 26, 56, 64, 104, 109, 127, 171, 197, 209, 220, 251, 293, 308, 333, 342, 346, 376, 405, 430, 445, 457, 483, 506, 528, 551, 600, 629, 656, 669, 688, 692, 750, 758, 762, 813, 830, 837, 848, 865, 882, 886, 900, 914, 918, 932, 937, 946, 953, 974, 994, 1018, 1031, 1037, 1045, 1060, 1064, 1092, 1101, 1109, 1112, 1130, 1148, 1160, 1178, 1195, 1213, 1215, 1232, 1245, 1268, 1269, 1271, 1290, 1300, 1315, 1317, 1322, 1343, 1344, 1348, 1363, 1371, 1378, 1387, 1394, 1402, 1404, 1412, 1415, 1424, 1456, 1465, 1477, 1485, 1487, 1495, 1497, 1500, 1515, 1585, 1679, 2961, 2963, 3000, 3015, 3021, 3024, 3030, 3033, 3043, 3048, 3052, 3057, 3061, 3066, 3074, 3079, 3109, 3150, 3175, 3217, 3241, 3250, 3493, 3513
Zero-point energy: 1011 kJ/mol
Entropy at 298.15 K (vibrations below 60 cm^-1 counted as 60): 564.5 J/(mol K)
Rotational constants (GHz): 0.519, 0.217, 0.178

C=Cc1ccsc1N[C@H]1CC[C@H]2C[C@@H]3NC[C@H]3C[C@H]2C1, C17H24N2S

44
C=Cc1ccsc1N[C@H]1CC[C@H]2C[C@@H]3NC[C@H]3C[C@H]2C1 C17H24N2S
C -3.83 -1.69 3.85
C -3.04 -1.60 2.78
C -1.74 -2.24 2.64
C -1.22 -3.29 3.46
C -0.01 -3.75 3.05
S 0.56 -2.90 1.67
C -0.87 -1.93 1.61
N -1.06 -0.94 0.64
C -0.88 0.45 1.09
C 0.53 0.75 1.62
C 1.56 0.79 0.50
C 1.20 1.87 -0.53
C 2.32 2.08 -1.58
C 2.20 0.94 -2.55
N 2.88 0.77 -3.88
C 1.58 0.14 -4.34
C 0.84 0.89 -3.21
C -0.23 0.49 -2.23
C -0.20 1.59 -1.15
C -1.24 1.43 -0.03
H -4.80 -1.21 3.86
H -3.54 -2.25 4.73
H -3.36 -1.02 1.92
H -1.75 -3.71 4.30
H 0.57 -4.56 3.46
H -0.52 -1.13 -0.19
H -1.59 0.59 1.90
H 0.80 0.00 2.37
H 0.51 1.72 2.12
H 2.55 1.00 0.91
H 1.63 -0.19 0.02
H 1.10 2.80 0.03
H 2.17 3.03 -2.10
H 3.29 2.12 -1.07
H 2.38 -0.00 -2.02
H 2.93 1.69 -4.32
H 1.64 -0.93 -4.18
H 1.30 0.35 -5.37
H 0.62 1.89 -3.59
H 0.01 -0.50 -1.83
H -1.24 0.43 -2.66
H -0.48 2.51 -1.69
H -2.20 1.13 -0.46
H -1.38 2.40 0.44

Harmonic vibrations (cm^-1): 13, 32, 64, 70, 109, 114, 134, 180, 203, 225, 236, 264, 292, 301, 319, 348, 351, 360, 396, 421, 440, 477, 504, 519, 527, 545, 601, 618, 651, 662, 679, 682, 695, 762, 778, 792, 818, 831, 845, 857, 886, 896, 897, 913, 917, 936, 942, 950, 969, 975, 998, 1014, 1028, 1031, 1045, 1053, 1059, 1081, 1105, 1110, 1119, 1130, 1148, 1168, 1176, 1193, 1208, 1216, 1235, 1254, 1266, 1271, 1277, 1283, 1294, 1309, 1320, 1326, 1334, 1340, 1352, 1362, 1367, 1372, 1381, 1392, 1403, 1407, 1421, 1424, 1447, 1457, 1475, 1484, 1486, 1494, 1498, 1500, 1502, 1510, 1591, 1679, 2993, 3000, 3004, 3016, 3023, 3025, 3027, 3030, 3035, 3059, 3060, 3070, 3075, 3076, 3079, 3081, 3125, 3150, 3161, 3215, 3242, 3254, 3455, 3586
Zero-point energy: 1012 kJ/mol
Entropy at 298.15 K (vibrations below 60 cm^-1 counted as 60): 561.6 J/(mol K)
Rotational constants (GHz): 0.647, 0.168, 0.155

C=Cc1ccsc1N[C@H]1CC[C@H]2C[C@@H]3NC[C@H]3C[C@@H]2C1, C17H24N2S

44
C=Cc1ccsc1N[C@H]1CC[C@H]2C[C@@H]3NC[C@H]3C[C@@H]2C1 C17H24N2S
C 3.61 -2.12 -1.39
C 2.33 -2.07 -1.00
C 1.19 -2.65 -1.70
C 1.23 -3.18 -3.03
C 0.03 -3.63 -3.47
S -1.20 -3.45 -2.26
C -0.07 -2.74 -1.16
N -0.48 -2.43 0.13
C -1.72 -1.67 0.31
C -1.94 -1.44 1.80
C -0.93 -0.45 2.37
C -0.91 0.89 1.62
C 0.15 1.83 2.26
C 0.67 2.72 1.16
N 1.01 4.16 1.30
C 0.45 4.37 -0.07
C -0.41 3.12 0.18
C -0.79 1.98 -0.73
C -0.72 0.67 0.10
C -1.74 -0.34 -0.43
H 4.38 -1.64 -0.81
H 3.91 -2.65 -2.28
H 2.11 -1.53 -0.08
H 2.12 -3.19 -3.64
H -0.23 -4.03 -4.43
H 0.29 -2.05 0.67
H -2.53 -2.30 -0.07
H -1.89 -2.39 2.33
H -2.95 -1.04 1.94
H -1.14 -0.27 3.43
H 0.08 -0.87 2.34
H -1.90 1.35 1.75
H -0.31 2.44 3.04
H 0.94 1.24 2.72
H 1.47 2.20 0.60
H 1.99 4.36 1.39
H -0.04 5.33 -0.23
H 1.19 4.19 -0.86
H -1.28 3.44 0.77
H -1.80 2.10 -1.14
H -0.11 1.90 -1.58
H 0.28 0.24 -0.04
H -1.56 -0.50 -1.50
H -2.74 0.09 -0.34

Harmonic vibrations (cm^-1): 17, 24, 57, 62, 77, 105, 132, 178, 196, 220, 223, 242, 284, 314, 333, 338, 345, 372, 389, 418, 453, 474, 493, 506, 526, 528, 553, 602, 625, 660, 670, 682, 691, 748, 750, 762, 808, 837, 844, 873, 879, 891, 902, 904, 929, 933, 955, 966, 976, 993, 1002, 1018, 1034, 1044, 1046, 1070, 1075, 1084, 1107, 1113, 1130, 1142, 1148, 1167, 1181, 1193, 1194, 1217, 1245, 1251, 1260, 1280, 1287, 1292, 1297, 1305, 1331, 1332, 1337, 1340, 1350, 1354, 1362, 1373, 1382, 1384, 1394, 1400, 1413, 1420, 1433, 1459, 1471, 1477, 1491, 1495, 1499, 1505, 1519, 1527, 1587, 1673, 2956, 2988, 2997, 3007, 3010, 3014, 3030, 3032, 3034, 3047, 3050, 3063, 3065, 3080, 3087, 3092, 3109, 3130, 3157, 3216, 3247, 3259, 3513, 3588
Zero-point energy: 1011 kJ/mol
Entropy at 298.15 K (vibrations below 60 cm^-1 counted as 60): 569.4 J/(mol K)
Rotational constants (GHz): 0.509, 0.188, 0.167

C=Cc1cn(C(F)F)cc1/C=N\O, C8H8F2N2O

21
C=Cc1cn(C(F)F)cc1/C=N\O C8H8F2N2O
C -1.37 -2.65 -1.59
C -1.24 -1.32 -1.52
C -0.54 -0.61 -0.46
C -0.40 -1.03 0.84
N 0.33 -0.07 1.52
C 0.67 -0.12 2.88
F 1.43 -1.21 3.15
F -0.43 -0.24 3.65
C 0.65 0.96 0.67
C 0.13 0.67 -0.57
C 0.21 1.43 -1.80
N 0.73 2.57 -2.03
O 1.31 3.12 -0.87
H -0.91 -3.30 -0.86
H -1.94 -3.11 -2.38
H -1.70 -0.71 -2.29
H -0.78 -1.90 1.35
H 1.22 0.77 3.17
H 1.22 1.80 1.01
H -0.23 0.99 -2.68
H 1.64 3.96 -1.19

Harmonic vibrations (cm^-1): 23, 57, 79, 92, 126, 147, 183, 239, 248, 314, 381, 426, 454, 507, 550, 559, 605, 630, 649, 694, 705, 784, 815, 833, 884, 914, 931, 939, 1014, 1032, 1060, 1112, 1123, 1158, 1194, 1248, 1322, 1332, 1350, 1356, 1375, 1414, 1439, 1467, 1479, 1554, 1607, 1680, 1696, 3142, 3150, 3162, 3189, 3246, 3275, 3302, 3843
Zero-point energy: 407 kJ/mol
Entropy at 298.15 K (vibrations below 60 cm^-1 counted as 60): 463.4 J/(mol K)
Rotational constants (GHz): 0.933, 0.569, 0.378